Conformers (calculated, gas phase, atoms numbered as in the SMILES, hydrogens last, ±0.1 kcal/mol):

**FC(F)(F)O[C@@H]1CCN[C@@H]2C[C@H](Cl)OC[C@H]21**

conformer: shape | energy above the lowest (kcal/mol)
1: F1-C2-O5-C6 176°; C2-O5-C6-C7 -100° | 0.00
2: F1-C2-O5-C6 57°; C2-O5-C6-C7 -99° | 0.06
3: F1-C2-O5-C6 -163°; C2-O5-C6-C7 -67° | 0.77
4: F1-C2-O5-C6 -74°; C2-O5-C6-C7 43° | 2.79

**C=C(CO/C=C/S(C)(=O)=O)P(C)C**

1: C1-C2-C3-O4 129°; C2-C3-O4-C5 178°; C3-O4-C5-C6 0°; C5-C6-S7-C8 110°; C1-C2-P11-C12 -1° | 0.00
2: C1-C2-C3-O4 -133°; C2-C3-O4-C5 76°; C3-O4-C5-C6 -2°; C5-C6-S7-C8 110°; C1-C2-P11-C12 -148° | 0.08
3: C1-C2-C3-O4 -122°; C2-C3-O4-C5 -178°; C3-O4-C5-C6 0°; C5-C6-S7-C8 110°; C1-C2-P11-C12 -153° | 0.18
4: C1-C2-C3-O4 5°; C2-C3-O4-C5 -178°; C3-O4-C5-C6 0°; C5-C6-S7-C8 111°; C1-C2-P11-C12 -9° | 0.43